Calculated reaction enthalpies from bond strengths (gas phase, 298.15 K, bond dissociation enthalpies in kJ/mol, from a machine-learned potential, ±2 kJ/mol):

Cc1ccc(C#N)s1 + hydrogen peroxide (OO) -> methanol (CO) + N#Cc1ccc(O)s1: ΔH -184.4 kJ/mol
  broken: C-C in Cc1ccc(C#N)s1 456.9, O-O in hydrogen peroxide (OO) 209.5
  formed: C-O in methanol (CO) 384.1, C-O in N#Cc1ccc(O)s1 466.7

Cc1ccc(Cl)s1 + chlorine (ClCl) -> ClCc1ccc(Cl)s1 + hydrogen chloride (Cl): ΔH -109.5 kJ/mol
  broken: C-H in Cc1ccc(Cl)s1 361.8, Cl-Cl in chlorine (ClCl) 242.0
  formed: C-Cl in ClCc1ccc(Cl)s1 282.2, H-Cl in hydrogen chloride (Cl) 431.1

NCc1ccc(N)s1 + hydrogen chloride (Cl) -> NCCl + 2-aminothiophene (Nc1cccs1): ΔH 16.0 kJ/mol
  broken: C-C in NCc1ccc(N)s1 420.0, Cl-H in hydrogen chloride (Cl) 431.1
  formed: C-Cl in NCCl 342.8, C-H in 2-aminothiophene (Nc1cccs1) 492.3

O=Cc1ccc(C=O)s1 + methane (C) -> acetaldehyde (CC=O) + 2-formylthiophene (O=Cc1cccs1): ΔH 22.1 kJ/mol
  broken: C-C in O=Cc1ccc(C=O)s1 428.1, C-H in methane (C) 438.0
  formed: C-C in acetaldehyde (CC=O) 353.0, C-H in 2-formylthiophene (O=Cc1cccs1) 491.0